**Calculated enthalpies of homolysis (isolated molecules, 298.15 K, from a machine-learned potential, ±1.9 kJ/mol)**

C#CC(CN(C)C)=NO

| bond | radicals formed | enthalpy of homolysis (kJ/mol) |
| --- | --- | --- |
| C-C | [C]#C + CN(C)C[C]=NO | 541.1 |
| C-C | C#C[C]=NO + [CH2]N(C)C | 351.9 |
| C-N | C#CC([CH2])=NO + C[N]C | 277.2 |
| C-N | C#CC(C[N]C)=NO + [CH3] | 337.9 |
| N-O | C#CC(=[N])CN(C)C + [OH] | 264.1 |
| C-H | [C]#CC(CN(C)C)=NO + [H] | 546.5 |
| C-H | C#CC([CH]N(C)C)=NO + [H] | 359.8 |
| C-H | C#CC(CN([CH2])C)=NO + [H] | 390.1 |
| O-H | C#CC(CN(C)C)=N[O] + [H] | 350.8 |

C#CCCC(C)=NO

| bond | radicals formed | enthalpy of homolysis (kJ/mol) |
| --- | --- | --- |
| C-C | [C]#C + [CH2]CC(C)=NO | 526.6 |
| C-C | C#C[CH2] + [CH2]C(C)=NO | 273.9 |
| C-C | C#CC[CH2] + C[C]=NO | 406.5 |
| C-C | C#CCC[C]=NO + [CH3] | 407.0 |
| N-O | C#CCCC(C)=[N] + [OH] | 259.8 |
| C-H | [C]#CCCC(C)=NO + [H] | 557.5 |
| C-H | C#C[CH]CC(C)=NO + [H] | 373.8 |
| C-H | C#CC[CH]C(C)=NO + [H] | 365.7 |
| C-H | C#CCCC([CH2])=NO + [H] | 374.8 |
| O-H | C#CCCC(C)=N[O] + [H] | 356.6 |

C=C(C)C(C)=NO

| bond | radicals formed | enthalpy of homolysis (kJ/mol) |
| --- | --- | --- |
| C-C | C=[C]C(C)=NO + [CH3] | 396.6 |
| C-C | C=[C]C + C[C]=NO | 447.2 |
| C-C | C=C(C)[C]=NO + [CH3] | 401.1 |
| N-O | C=C(C)C(C)=[N] + [OH] | 261.4 |
| C-H | [CH]=C(C)C(C)=NO + [H] | 466.1 |
| C-H | [CH2]C(=C)C(C)=NO + [H] | 380.3 |
| C-H | [CH2]C(=NO)C(=C)C + [H] | 383.1 |
| O-H | C=C(C)C(C)=N[O] + [H] | 348.4 |